## Bond dissociation enthalpy by substituent, computed (gas phase, 298.15 K, ±0.02 eV)

substituent	molecule	product	bond dissociation enthalpy (eV)
bromo	CC(C)CCCBr	CC(C)C[CH]CBr + [H]	4.135
methylsulfonyl	CC(C)CCCS(C)(=O)=O	CC(C)C[CH]CS(C)(=O)=O + [H]	4.203
dimethoxyphosphoryl	COP(=O)(CCCC(C)C)OC	COP(=O)(C[CH]CC(C)C)OC + [H]	4.229
mercapto	CC(C)CCCS	CC(C)C[CH]CS + [H]	4.236
dimethylamino	CC(C)CCCN(C)C	CC(C)C[CH]CN(C)C + [H]	4.246
isopropyl	CC(C)CCCC(C)C	CC(C)C[CH]CC(C)C + [H]	4.252
hydroperoxy	CC(C)CCCOO	CC(C)C[CH]COO + [H]	4.255
methoxymethyl	COCCCCC(C)C	COCC[CH]CC(C)C + [H]	4.275
phenyl	CC(C)CCCc1ccccc1	CC(C)C[CH]Cc1ccccc1 + [H]	4.275
acetyl	CC(=O)CCCC(C)C	CC(=O)C[CH]CC(C)C + [H]	4.280
ethyl	CCCCCC(C)C	CCC[CH]CC(C)C + [H]	4.282
chloromethyl	CC(C)CCCCCl	CC(C)C[CH]CCCl + [H]	4.285
carbamoyl	CC(C)CCCC(N)=O	CC(C)C[CH]CC(N)=O + [H]	4.285
hydroxy	CC(C)CCCO	CC(C)C[CH]CO + [H]	4.286
methoxycarbonyl	COC(=O)CCCC(C)C	COC(=O)C[CH]CC(C)C + [H]	4.298
2-oxopropyl	CC(=O)CCCCC(C)C	CC(=O)CC[CH]CC(C)C + [H]	4.300
methoxy	COCCCC(C)C	COC[CH]CC(C)C + [H]	4.313
azidocarbonyl	CC(C)CCCC(=O)N=[N+]=[N-]	CC(C)C[CH]CC(=O)N=[N+]=[N-] + [H]	4.318
cyano	CC(C)CCCC#N	CC(C)C[CH]CC#N + [H]	4.318
azido	CC(C)CCCN=[N+]=[N-]	CC(C)C[CH]CN=[N+]=[N-] + [H]	4.322

substituent	molecule	product	bond dissociation enthalpy (eV)
methylthio	CSN1CCC(C(F)(F)F)CC1	CSN1CC[C](C(F)(F)F)CC1 + [H]	4.178
mercapto	FC(F)(F)C1CCN(S)CC1	FC(F)(F)[C]1CCN(S)CC1 + [H]	4.259
carbamoyl	NC(=O)N1CCC(C(F)(F)F)CC1	NC(=O)N1CC[C](C(F)(F)F)CC1 + [H]	4.306
H	FC(F)(F)C1CCNCC1	FC(F)(F)[C]1CCNCC1 + [H]	4.319
acetyl	CC(=O)N1CCC(C(F)(F)F)CC1	CC(=O)N1CC[C](C(F)(F)F)CC1 + [H]	4.325
dimethylamino	CN(C)N1CCC(C(F)(F)F)CC1	CN(C)N1CC[C](C(F)(F)F)CC1 + [H]	4.327
methyl	CN1CCC(C(F)(F)F)CC1	CN1CC[C](C(F)(F)F)CC1 + [H]	4.327
ethyl	CCN1CCC(C(F)(F)F)CC1	CCN1CC[C](C(F)(F)F)CC1 + [H]	4.328
benzyl	FC(F)(F)C1CCN(Cc2ccccc2)CC1	FC(F)(F)[C]1CCN(Cc2ccccc2)CC1 + [H]	4.329
ethynyl	C#CN1CCC(C(F)(F)F)CC1	C#CN1CC[C](C(F)(F)F)CC1 + [H]	4.329
hydroxymethyl	OCN1CCC(C(F)(F)F)CC1	OCN1CC[C](C(F)(F)F)CC1 + [H]	4.330
amino	NN1CCC(C(F)(F)F)CC1	NN1CC[C](C(F)(F)F)CC1 + [H]	4.331
phenyl	FC(F)(F)C1CCN(c2ccccc2)CC1	FC(F)(F)[C]1CCN(c2ccccc2)CC1 + [H]	4.334
cyano	N#CN1CCC(C(F)(F)F)CC1	N#CN1CC[C](C(F)(F)F)CC1 + [H]	4.334
methoxy	CON1CCC(C(F)(F)F)CC1	CON1CC[C](C(F)(F)F)CC1 + [H]	4.335
methylsulfonyl	CS(=O)(=O)N1CCC(C(F)(F)F)CC1	CS(=O)(=O)N1CC[C](C(F)(F)F)CC1 + [H]	4.336
formyl	O=CN1CCC(C(F)(F)F)CC1	O=CN1CC[C](C(F)(F)F)CC1 + [H]	4.337
fluoro	FN1CCC(C(F)(F)F)CC1	FN1CC[C](C(F)(F)F)CC1 + [H]	4.337
bromo	FC(F)(F)C1CCN(Br)CC1	FC(F)(F)[C]1CCN(Br)CC1 + [H]	4.339
trifluoromethyl	FC(F)(F)C1CCN(C(F)(F)F)CC1	FC(F)(F)[C]1CCN(C(F)(F)F)CC1 + [H]	4.339

substituent	molecule	product	bond dissociation enthalpy (eV)
formyl	NC(=O)CCC=O	NC(=O)C[CH]C=O + [H]	3.910
acetyl	CC(=O)CCC(N)=O	CC(=O)[CH]CC(N)=O + [H]	3.961
amino	NCCC(N)=O	N[CH]CC(N)=O + [H]	4.005
cyano	N#CCCC(N)=O	N#C[CH]CC(N)=O + [H]	4.053
hydroxy	NC(=O)CCO	NC(=O)C[CH]O + [H]	4.082
nitrosooxy	NC(=O)CCON=O	NC(=O)C[CH]ON=O + [H]	4.172
silyl	NC(=O)CC[SiH3]	NC(=O)C[CH][SiH3] + [H]	4.193
dimethoxyphosphoryloxy	COP(=O)(OC)OCCC(N)=O	COP(=O)(OC)O[CH]CC(N)=O + [H]	4.223
chloro	NC(=O)CCCl	NC(=O)C[CH]Cl + [H]	4.237
acetoxy	CC(=O)OCCC(N)=O	CC(=O)O[CH]CC(N)=O + [H]	4.248
methoxymethyl	COCCCC(N)=O	COC[CH]CC(N)=O + [H]	4.296
fluoromethyl	NC(=O)CCCF	NC(=O)C[CH]CF + [H]	4.322
fluoro	NC(=O)CCF	NC(=O)C[CH]F + [H]	4.329
phosphono	NC(=O)CCP(=O)(O)O	NC(=O)C[CH]P(=O)(O)O + [H]	4.342
H	CCC(N)=O	[CH2]CC(N)=O + [H]	4.406